## Electron affinities of radicals (calculated, gas phase, 298.15 K, from a machine-learned potential, ±0.5 kcal/mol)

radical	anion	electron affinity (kcal/mol)
COC(Br)CC[NH]	COC(Br)CC[NH-]	24.7
COCC(Br)CC[NH]	COCC(Br)CC[NH-]	25.9
COCCC(Br)CC[O]	COCCC(Br)CC[O-]	55.1